Calculated bond strengths (isolated molecules, 298.15 K, ±0.6 kcal/mol):

CS(=O)(=O)c1ccc(C(=O)O)cc1

bond: radicals formed; bond dissociation enthalpy (kcal/mol)
C-S: methyl radical, [CH3] + O=C(O)c1ccc([S](=O)=O)cc1; 72.0
C-S: C[S](=O)=O + O=C(O)c1cc[c]cc1; 81.8
C-H: [CH2]S(=O)(=O)c1ccc(C(=O)O)cc1 + hydrogen atom, [H]; 104.4
C-C: CS(=O)(=O)c1cc[c]cc1 + O=[C]O; 105.9
C-O: CS(=O)(=O)c1ccc([C]=O)cc1 + hydroxyl radical, [OH]; 110.1
O-H: CS(=O)(=O)c1ccc(C([O])=O)cc1 + hydrogen atom, [H]; 110.3
C-H: CS(=O)(=O)c1c[c]c(C(=O)O)cc1 + hydrogen atom, [H]; 114.3
C-H: CS(=O)(=O)c1[c]cc(C(=O)O)cc1 + hydrogen atom, [H]; 114.7

C=C(O)CC(C)(C)C

C-C: [CH2]C(=C)O + tert-butyl radical, C[C](C)C; 74.0
O-H: C=C([O])CC(C)(C)C + hydrogen atom, [H]; 84.5
C-C: C=C(O)C[C](C)C + methyl radical, [CH3]; 86.6
C-H: C=C(O)[CH]C(C)(C)C + hydrogen atom, [H]; 90.9
C-C: C=[C]O + [CH2]C(C)(C)C; 101.5
C-H: [CH2]C(C)(C)CC(=C)O + hydrogen atom, [H]; 102.5
C-O: C=[C]CC(C)(C)C + hydroxyl radical, [OH]; 108.2
C-H: [CH]=C(O)CC(C)(C)C + hydrogen atom, [H]; 113.3

FC(F)(F)OCSCCc1ccccc1

C-C: [CH2]SCOC(F)(F)F + benzyl radical, [CH2]c1ccccc1; 73.3
C-S: [CH2]OC(F)(F)F + [S]CCc1ccccc1; 74.4
C-S: FC(F)(F)OC[S] + [CH2]Cc1ccccc1; 76.7
C-H: FC(F)(F)OCSC[CH]c1ccccc1 + hydrogen atom, [H]; 87.0
C-O: [O]C(F)(F)F + [CH2]SCCc1ccccc1; 90.8
C-H: FC(F)(F)O[CH]SCCc1ccccc1 + hydrogen atom, [H]; 94.8
C-H: FC(F)(F)OCS[CH]Cc1ccccc1 + hydrogen atom, [H]; 96.5
C-O: F[C](F)F + [O]CSCCc1ccccc1; 101.7
C-C: [CH2]CSCOC(F)(F)F + phenyl radical, [c]1ccccc1; 102.9
C-H: FC(F)(F)OCSCCc1c[c]ccc1 + hydrogen atom, [H]; 112.6
C-H: FC(F)(F)OCSCCc1[c]cccc1 + hydrogen atom, [H]; 113.0
C-H: FC(F)(F)OCSCCc1cc[c]cc1 + hydrogen atom, [H]; 113.0
C-F: fluorine atom, [F] + F[C](F)OCSCCc1ccccc1; 128.4